**Computed bonds broken and formed (gas phase, 298.15 K, bond dissociation enthalpies in kJ/mol, ±2 kJ/mol)**

C=CCC=NCCO + O (water) -> C=CCO (allyl alcohol) + C=NCCO; broken C-C in C=CCC=NCCO 317.6, O-H in O (water) 496.4; formed C-O in C=CCO (allyl alcohol) 331.2, C-H in C=NCCO 408.3; ΔH 814.0 - 739.5 = 74.5 kJ/mol

COC(O)C(O)CCF + N (ammonia) -> NO (hydroxylamine) + COCC(O)CCF; broken O-C in COC(O)C(O)CCF 423.6, N-H in N (ammonia) 448.6; formed O-N in NO (hydroxylamine) 265.9, C-H in COCC(O)CCF 403.1; ΔH 872.2 - 669.0 = 203.2 kJ/mol

CCc1ccc(S)[nH]1 + Cl (hydrogen chloride) -> CCc1cc(Cl)c(S)[nH]1 + [H][H] (hydrogen); broken C-H in CCc1ccc(S)[nH]1 501.2, Cl-H in Cl (hydrogen chloride) 431.1; formed C-Cl in CCc1cc(Cl)c(S)[nH]1 426.7, H-H in [H][H] (hydrogen) 435.4; ΔH 932.3 - 862.1 = 70.2 kJ/mol